Electron affinities of radicals, computed (gas phase, 298.15 K, ±2 kJ/mol):

| radical | anion | electron affinity (kJ/mol) |
| --- | --- | --- |
| CCc1nc([O])cs1 | CCc1nc([O-])cs1 | 205.6 |
| [C]#Cc1nc(CO)cs1 | [C-]#Cc1nc(CO)cs1 | 357.3 |
| C#Cc1nc(C[O])cs1 | C#Cc1nc(C[O-])cs1 | 226.2 |